Effects of one substituent, calculated (gas phase, 298.15 K, machine-learned potential, ±0.5 kcal/mol)

Bond dissociation enthalpy:

substituent: molecule; product; bond dissociation enthalpy (kcal/mol)
mercapto: C=CCOC(=O)NCS; C=CCOC(=O)N[CH]S + [H]; 92.4
carbamoyl: C=CCOC(=O)NCC(N)=O; C=CCOC(=O)N[CH]C(N)=O + [H]; 84.6
cyano: C=CCOC(=O)NCC#N; C=CCOC(=O)N[CH]C#N + [H]; 84.9
methylsulfonyl: C=CCOC(=O)NCS(C)(=O)=O; C=CCOC(=O)N[CH]S(C)(=O)=O + [H]; 94.1
methylthio: C=CCOC(=O)NCSC; C=CCOC(=O)N[CH]SC + [H]; 91.9
bromo: C=CCOC(=O)NCBr; C=CCOC(=O)N[CH]Br + [H]; 95.6
phenyl: C=CCOC(=O)NCc1ccccc1; C=CCOC(=O)N[CH]c1ccccc1 + [H]; 82.9
fluoro: C=CCOC(=O)NCF; C=CCOC(=O)N[CH]F + [H]; 99.8
trifluoromethyl: C=CCOC(=O)NCC(F)(F)F; C=CCOC(=O)N[CH]C(F)(F)F + [H]; 95.0
hydroxymethyl: C=CCOC(=O)NCCO; C=CCOC(=O)N[CH]CO + [H]; 93.7
nitro: C=CCOC(=O)NC[N+](=O)[O-]; C=CCOC(=O)N[CH][N+](=O)[O-] + [H]; 88.6
acetyl: C=CCOC(=O)NCC(C)=O; C=CCOC(=O)N[CH]C(C)=O + [H]; 81.0

substituent: molecule; product; bond dissociation enthalpy (kcal/mol)
methoxymethyl: COCCC(=O)Cc1cccs1; [CH2]COC + O=[C]Cc1cccs1; 85.4
H: 2-(2-oxopropyl)thiophene (CC(=O)Cc1cccs1); [CH3] + O=[C]Cc1cccs1; 85.2
trimethylsilyl: C[Si](C)(C)CC(=O)Cc1cccs1; [CH2][Si](C)(C)C + O=[C]Cc1cccs1; 86.0
4-aminophenyl: Nc1ccc(CC(=O)Cc2cccs2)cc1; [CH2]c1ccc(N)cc1 + O=[C]Cc1cccs1; 72.6
carboxy: O=C(O)CC(=O)Cc1cccs1; [CH2]C(=O)O + O=[C]Cc1cccs1; 80.1
bromo: O=C(CBr)Cc1cccs1; O=[C]Cc1cccs1 + [CH2]Br; 82.7
vinyl: C=CCC(=O)Cc1cccs1; [CH2]C=C + O=[C]Cc1cccs1; 69.7

Deprotonation enthalpy:

substituent: molecule; product; deprotonation enthalpy (kcal/mol)
isopropyl: C=C(C)CNC(=O)C(N)C(C)C; C=C(C)C[N-]C(=O)C(N)C(C)C; 353.9
tert-butyl: C=C(C)CNC(=O)C(N)C(C)(C)C; C=C(C)C[N-]C(=O)C(N)C(C)(C)C; 351.9
fluoro: C=C(C)CNC(=O)C(N)F; C=C(C)C[N-]C(=O)C(N)F; 349.5
2-thienyl: C=C(C)CNC(=O)C(N)c1cccs1; C=C(C)C[N-]C(=O)C(N)c1cccs1; 351.9
dimethylphosphino: C=C(C)CNC(=O)C(N)P(C)C; C=C(C)C[N-]C(=O)C(N)P(C)C; 351.1
phenoxy: C=C(C)CNC(=O)C(N)Oc1ccccc1; C=C(C)C[N-]C(=O)C(N)Oc1ccccc1; 347.3
H: C=C(C)CNC(=O)CN; C=C(C)C[N-]C(=O)CN; 355.6